Conformers (calculated, gas phase, atoms numbered as in the SMILES, hydrogens last, ±0.004 eV)

**CN(C)CNC(=O)[C@H](N)Br**

conformer: shape, relative energy (eV)
1: C1-N2-C4-N5 -70°; N2-C4-N5-C6 106°; C4-N5-C6-O7 9°; N5-C6-C8-N9 -155°; C6-C8-N9-H21 -39°, 0.000
2: C1-N2-C4-N5 64°; N2-C4-N5-C6 -102°; C4-N5-C6-O7 8°; N5-C6-C8-N9 -156°; C6-C8-N9-H21 -39°, 0.008
3: C1-N2-C4-N5 -167°; N2-C4-N5-C6 -114°; C4-N5-C6-O7 3°; N5-C6-C8-N9 -155°; C6-C8-N9-H21 -170°, 0.038
4: C1-N2-C4-N5 167°; N2-C4-N5-C6 108°; C4-N5-C6-O7 5°; N5-C6-C8-N9 -6°; C6-C8-N9-H21 -74°, 0.146

**C=Cc1cc(C(=C)N)cc(C=O)n1**

1: C1-C2-C3-C4 -180°; C4-C5-C6-C7 -148°; C5-C6-N8-H20 173°; C9-C10-C11-O12 0°, 0.000
2: C1-C2-C3-C4 -180°; C4-C5-C6-C7 31°; C5-C6-N8-H20 172°; C9-C10-C11-O12 0°, 0.002
3: C1-C2-C3-C4 10°; C4-C5-C6-C7 -150°; C5-C6-N8-H20 45°; C9-C10-C11-O12 -1°, 0.025
4: C1-C2-C3-C4 -6°; C4-C5-C6-C7 -39°; C5-C6-N8-H20 156°; C9-C10-C11-O12 1°, 0.086
5: C1-C2-C3-C4 -180°; C4-C5-C6-C7 -34°; C5-C6-N8-H20 -173°; C9-C10-C11-O12 180°, 0.171

**CC#CN1C[C@H]1[C@H]1CO1**

1: C5-C6-C7-C8 -174°, 0.000
2: C5-C6-C7-C8 -179°, 0.047
3: C5-C6-C7-C8 -69°, 0.059
4: C5-C6-C7-C8 57°, 0.204

**CC#CN1C[C@H]1[C@@H]1CO1**

1: C5-C6-C7-C8 -121°, 0.000
2: C5-C6-C7-C8 -7°, 0.007
3: C5-C6-C7-C8 -12°, 0.056